**Bonds broken and formed (calculated, gas phase, 298.15 K, bond dissociation enthalpies in kJ/mol, ±2 kJ/mol)**

CCNC(=O)NC1CO1 + ClCl -> CCl + O=C(NCCl)NC1CO1
Broken: C-C in CCNC(=O)NC1CO1 354, Cl-Cl in ClCl 242
Formed: C-Cl in CCl 350, C-Cl in O=C(NCCl)NC1CO1 332
ΔH = 596 - 682 = -86 kJ/mol

COC(C#N)CN(C)C + CCl -> CC#N + COC(Cl)CN(C)C
Broken: C-C in COC(C#N)CN(C)C 473, C-Cl in CCl 350
Formed: C-C in CC#N 512, C-Cl in COC(Cl)CN(C)C 351
ΔH = 823 - 863 = -40 kJ/mol